**Computed hydrolysis of the C(=O)-N bond with O by substituent (isolated molecules, 298.15 K, ±4 kJ/mol)**

substituent: molecule | product | reaction enthalpy (kJ/mol)
methoxy: COC(NC(=O)c1ccccc1)c1ccccc1 | COC(N)c1ccccc1 + O=C(O)c1ccccc1 | 17
fluoro: O=C(NC(F)c1ccccc1)c1ccccc1 | NC(F)c1ccccc1 + O=C(O)c1ccccc1 | 2
ethynyl: C#CC(NC(=O)c1ccccc1)c1ccccc1 | C#CC(N)c1ccccc1 + O=C(O)c1ccccc1 | 18
cyano: N#CC(NC(=O)c1ccccc1)c1ccccc1 | N#CC(N)c1ccccc1 + O=C(O)c1ccccc1 | 20
chloro: O=C(NC(Cl)c1ccccc1)c1ccccc1 | NC(Cl)c1ccccc1 + O=C(O)c1ccccc1 | 6
formyl: O=CC(NC(=O)c1ccccc1)c1ccccc1 | NC(C=O)c1ccccc1 + O=C(O)c1ccccc1 | 23
aminomethyl: NCC(NC(=O)c1ccccc1)c1ccccc1 | NCC(N)c1ccccc1 + O=C(O)c1ccccc1 | 23
bromo: O=C(NC(Br)c1ccccc1)c1ccccc1 | NC(Br)c1ccccc1 + O=C(O)c1ccccc1 | 6